**Geometry and vibrations (computed, isolated molecules, Å, at the energy minimum)**

C[C@H]1CCC[C@@](Br)(C#N)[C@H]1F, C8H11BrFN

Vibrational wavenumbers, cm⁻¹: 103, 106, 131, 143, 185, 223, 227, 261, 314, 323, 348, 394, 437, 455, 519, 548, 620, 696, 806, 856, 886, 909, 943, 981, 1004, 1018, 1050, 1087, 1133, 1150, 1168, 1178, 1224, 1257, 1301, 1326, 1346, 1357, 1383, 1391, 1402, 1413, 1420, 1480, 1494, 1503, 1505, 1513, 2288, 3037, 3041, 3047, 3051, 3053, 3084, 3090, 3100, 3113, 3117, 3128
Zero-point energy: 112.5 kcal/mol
Entropy at 298.15 K (vibrations below 60 cm^-1 counted as 60): 432.3 J/(mol K)
Rotational constants (GHz): 1.047, 0.684, 0.574

22
C[C@H]1CCC[C@@](Br)(C#N)[C@H]1F C8H11BrFN
C -1.9897 0.5259 -1.5139
C -0.7722 0.6234 -0.6056
C -1.1338 0.4178 0.8638
C 0.0947 0.4996 1.7623
C 1.1460 -0.5194 1.3454
C 1.5249 -0.3837 -0.1295
Br 2.4938 1.2950 -0.4406
C 2.4371 -1.4534 -0.5295
N 3.1475 -2.3168 -0.8243
C 0.2843 -0.3792 -1.0361
F -0.2498 -1.6620 -0.9469
H -2.7288 1.2741 -1.2316
H -2.4518 -0.4570 -1.4358
H -1.7198 0.6940 -2.5565
H -0.3252 1.6141 -0.7196
H -1.8679 1.1690 1.1568
H -1.6117 -0.5583 0.9779
H -0.1799 0.3132 2.8001
H 0.5194 1.5043 1.7191
H 2.0479 -0.4431 1.9503
H 0.7497 -1.5303 1.4672
H 0.5850 -0.2275 -2.0730

C[C@H]1CCC[C@](Br)(OC(=O)C(=O)n2nnc(F)n2)CC1, C11H14BrFN4O3

Vibrational wavenumbers, cm⁻¹: 10, 21, 44, 53, 85, 94, 118, 124, 145, 171, 179, 218, 236, 250, 254, 286, 304, 326, 345, 358, 375, 388, 422, 438, 485, 499, 522, 568, 622, 676, 720, 739, 754, 758, 780, 826, 833, 851, 882, 909, 937, 946, 974, 992, 1012, 1026, 1042, 1072, 1093, 1100, 1117, 1128, 1181, 1198, 1210, 1217, 1246, 1264, 1278, 1296, 1306, 1319, 1334, 1358, 1372, 1390, 1398, 1401, 1410, 1413, 1418, 1445, 1482, 1487, 1489, 1502, 1504, 1507, 1509, 1622, 1816, 1851, 2998, 3009, 3027, 3030, 3036, 3040, 3064, 3068, 3076, 3087, 3102, 3113, 3119, 3142
Zero-point energy: 163.3 kcal/mol
Entropy at 298.15 K (vibrations below 60 cm^-1 counted as 60): 592.0 J/(mol K)
Rotational constants (GHz): 0.558, 0.140, 0.126

34
C[C@H]1CCC[C@](Br)(OC(=O)C(=O)n2nnc(F)n2)CC1 C11H14BrFN4O3
C 4.2556 0.2638 -1.5114
C 2.7506 0.2732 -1.2703
C 2.1434 -1.0238 -1.8014
C 0.6595 -1.2474 -1.5225
C 0.3692 -1.5115 -0.0430
C 0.0855 -0.2577 0.7636
Br 0.1633 -0.7521 2.6621
O -1.2858 0.0619 0.4407
C -1.8807 1.1289 0.9712
O -1.4420 1.9382 1.7314
C -3.2870 1.2494 0.3829
O -3.5463 1.8409 -0.6170
N -4.2834 0.6213 1.1797
N -3.9553 -0.0766 2.2724
N -5.0651 -0.5419 2.7527
C -6.0240 -0.0937 1.9071
F -7.2772 -0.3746 2.0855
N -5.5917 0.6332 0.9095
C 1.0027 0.9280 0.4940
C 2.4566 0.5502 0.2066
H 4.7075 1.2137 -1.2271
H 4.4854 0.0784 -2.5605
H 4.7293 -0.5233 -0.9218
H 2.3184 1.1037 -1.8405
H 2.3138 -1.0590 -2.8798
H 2.6998 -1.8668 -1.3766
H 0.0612 -0.4091 -1.8878
H 0.3332 -2.1200 -2.0890
H -0.4950 -2.1627 0.0812
H 1.2180 -2.0237 0.4077
H 0.5954 1.4531 -0.3750
H 0.9383 1.6134 1.3326
H 2.7662 -0.2970 0.8259
H 3.0808 1.3895 0.5168

C[C@H]1CCC[C@H]([C@H](C(=O)O)C(=O)c2nonc2O)C1, C12H16N2O5

Vibrational wavenumbers, cm⁻¹: 25, 37, 42, 55, 73, 114, 125, 155, 165, 190, 204, 219, 246, 283, 312, 317, 348, 364, 391, 436, 450, 474, 522, 538, 557, 610, 618, 650, 655, 676, 706, 743, 774, 798, 835, 856, 862, 888, 894, 910, 948, 952, 964, 991, 1014, 1036, 1039, 1068, 1082, 1088, 1118, 1126, 1142, 1183, 1194, 1232, 1252, 1274, 1288, 1307, 1309, 1338, 1345, 1365, 1368, 1383, 1387, 1390, 1401, 1408, 1415, 1422, 1484, 1487, 1492, 1494, 1505, 1511, 1515, 1547, 1652, 1730, 1832, 3006, 3009, 3018, 3034, 3035, 3040, 3051, 3063, 3072, 3074, 3085, 3089, 3111, 3116, 3642, 3768
Zero-point energy: 177.8 kcal/mol
Entropy at 298.15 K (vibrations below 60 cm^-1 counted as 60): 563.3 J/(mol K)
Rotational constants (GHz): 0.575, 0.250, 0.206

35
C[C@H]1CCC[C@H]([C@H](C(=O)O)C(=O)c2nonc2O)C1 C12H16N2O5
C 3.4365 0.8011 -0.4692
C 2.2128 1.5988 -0.9102
C 1.6949 1.1569 -2.2805
C 1.0270 -0.2133 -2.2300
C -0.0914 -0.2461 -1.1930
C 0.4276 0.1506 0.1901
C -0.6939 0.1611 1.2412
C -0.1569 0.2821 2.6544
O 0.9909 0.2001 2.9883
O -1.1698 0.4822 3.5217
C -1.4996 -1.1178 1.1788
O -1.0794 -2.1814 1.6044
C -2.8253 -1.1084 0.5517
N -3.4433 -0.0646 0.0689
O -4.6189 -0.5266 -0.4111
N -4.7546 -1.8964 -0.2312
C -3.6524 -2.2547 0.3621
O -3.3822 -3.5032 0.7128
C 1.0826 1.5310 0.1200
H 4.2504 0.9239 -1.1840
H 3.7865 1.1396 0.5058
H 3.2272 -0.2648 -0.3882
H 2.5169 2.6459 -0.9878
H 0.9631 1.8892 -2.6342
H 2.5130 1.1512 -3.0032
H 0.6246 -0.4676 -3.2111
H 1.7645 -0.9817 -1.9869
H -0.8862 0.4472 -1.4894
H -0.5332 -1.2455 -1.1694
H 1.1612 -0.5879 0.5221
H -1.3715 0.9980 1.0592
H -0.7798 0.5123 4.4048
H -2.5133 -3.4819 1.1476
H 1.4633 1.8143 1.1017
H 0.3090 2.2564 -0.1561

CC(C)[C@]1(N(O)/C=N/O)CCC[C@H](C)C1, C11H22N2O2

Vibrational wavenumbers, cm⁻¹: 51, 75, 94, 116, 125, 170, 193, 215, 226, 236, 247, 258, 261, 277, 298, 315, 328, 340, 368, 375, 391, 437, 444, 457, 491, 529, 545, 599, 617, 780, 818, 846, 870, 892, 906, 922, 935, 944, 961, 978, 982, 994, 1007, 1021, 1078, 1084, 1098, 1118, 1138, 1157, 1170, 1205, 1216, 1240, 1252, 1275, 1296, 1304, 1309, 1325, 1345, 1353, 1376, 1385, 1392, 1396, 1407, 1412, 1414, 1428, 1461, 1484, 1487, 1494, 1498, 1503, 1504, 1506, 1509, 1515, 1520, 1523, 1684, 2997, 2998, 3023, 3029, 3037, 3039, 3042, 3046, 3053, 3066, 3074, 3095, 3097, 3106, 3106, 3112, 3120, 3124, 3139, 3192, 3602, 3852
Zero-point energy: 206.9 kcal/mol
Entropy at 298.15 K (vibrations below 60 cm^-1 counted as 60): 527.1 J/(mol K)
Rotational constants (GHz): 0.710, 0.469, 0.385

37
CC(C)[C@]1(N(O)/C=N/O)CCC[C@H](C)C1 C11H22N2O2
C 0.0391 1.0692 2.6850
C -0.5734 1.2345 1.2941
C -2.0701 1.4982 1.4432
C -0.2366 0.0677 0.3292
N -0.9720 0.1926 -0.9544
O -2.2815 -0.3373 -0.8986
C -0.9150 1.3592 -1.6603
N -1.9466 1.7624 -2.3069
O -1.6361 2.9376 -3.0267
C -0.5659 -1.3069 0.9180
C -0.1688 -2.4489 -0.0115
C 1.3175 -2.3869 -0.3385
C 1.7027 -1.0433 -0.9491
C 3.1998 -0.9611 -1.2077
C 1.2590 0.0919 -0.0291
H -0.4603 0.2742 3.2387
H 1.1051 0.8508 2.6602
H -0.0943 1.9918 3.2495
H -0.1256 2.1280 0.8431
H -2.2228 2.3104 2.1548
H -2.5336 1.7873 0.5034
H -2.5914 0.6197 1.8221
H -2.8064 0.3095 -1.4022
H 0.0330 1.8806 -1.6785
H -2.4437 3.0950 -3.5193
H -0.0018 -1.3994 1.8479
H -1.6230 -1.3643 1.1682
H -0.7541 -2.3909 -0.9299
H -0.4109 -3.4001 0.4648
H 1.8983 -2.5324 0.5801
H 1.5959 -3.1944 -1.0188
H 1.1743 -0.9421 -1.9005
H 3.4719 -0.0126 -1.6723
H 3.5278 -1.7654 -1.8663
H 3.7560 -1.0476 -0.2720
H 1.8220 0.0153 0.9040
H 1.5315 1.0577 -0.4636

CC(C)[C@]1(N(O)/C=N/O)CCC[C@@H](C)C1, C11H22N2O2

Vibrational wavenumbers, cm⁻¹: 47, 90, 95, 114, 126, 170, 187, 211, 217, 235, 251, 252, 263, 286, 302, 317, 327, 342, 366, 377, 396, 424, 454, 471, 494, 512, 564, 579, 670, 769, 802, 855, 869, 894, 900, 914, 934, 952, 966, 974, 975, 1001, 1003, 1021, 1065, 1081, 1108, 1121, 1126, 1156, 1175, 1194, 1219, 1239, 1251, 1272, 1284, 1308, 1321, 1328, 1340, 1355, 1376, 1384, 1388, 1398, 1409, 1413, 1416, 1433, 1458, 1486, 1491, 1492, 1503, 1504, 1505, 1506, 1510, 1514, 1522, 1524, 1683, 3004, 3014, 3026, 3029, 3031, 3045, 3048, 3056, 3062, 3068, 3075, 3078, 3100, 3107, 3111, 3116, 3118, 3130, 3135, 3232, 3599, 3854
Zero-point energy: 207.1 kcal/mol
Entropy at 298.15 K (vibrations below 60 cm^-1 counted as 60): 525.5 J/(mol K)
Rotational constants (GHz): 0.803, 0.414, 0.385

37
CC(C)[C@]1(N(O)/C=N/O)CCC[C@@H](C)C1 C11H22N2O2
C -1.4865 -1.4995 -1.0766
C -1.0774 -1.1165 0.3487
C -1.0684 -2.3557 1.2455
C 0.1893 -0.2242 0.5111
N 1.4023 -1.0823 0.6507
O 2.5276 -0.2948 1.0099
C 1.7207 -1.9394 -0.3750
N 2.9324 -2.0375 -0.7761
O 3.0364 -3.0418 -1.7606
C 0.0747 0.5647 1.8274
C -0.9595 1.6861 1.7729
C -0.7007 2.6218 0.5997
C -0.6739 1.8568 -0.7186
C -0.4029 2.7806 -1.8966
C 0.3833 0.7561 -0.6506
H -2.4401 -2.0264 -1.0338
H -1.6229 -0.6290 -1.7147
H -0.7803 -2.1633 -1.5727
H -1.8869 -0.4812 0.7124
H -0.7552 -2.1250 2.2611
H -2.0723 -2.7785 1.2866
H -0.4021 -3.1301 0.8685
H 3.2083 -0.5574 0.3660
H 0.9260 -2.5519 -0.7717
H 3.9783 -3.0552 -1.9395
H 1.0471 1.0055 2.0391
H -0.1454 -0.1239 2.6440
H -1.9722 1.2825 1.6946
H -0.9250 2.2387 2.7129
H -1.4597 3.4060 0.5607
H 0.2663 3.1181 0.7349
H -1.6600 1.4000 -0.8591
H 0.5782 3.2477 -1.7941
H -1.1483 3.5740 -1.9543
H -0.4154 2.2336 -2.8398
H 0.4253 0.2096 -1.5956
H 1.3589 1.2319 -0.5172

CC(C)[C@]1(N(O)/C=N\O)CCC[C@H](C)C1, C11H22N2O2

Vibrational wavenumbers, cm⁻¹: 50, 72, 91, 103, 121, 164, 176, 217, 234, 251, 266, 272, 292, 293, 315, 320, 339, 372, 377, 394, 434, 448, 462, 492, 508, 533, 561, 580, 657, 792, 836, 865, 872, 881, 891, 901, 910, 922, 934, 955, 975, 988, 995, 1028, 1057, 1085, 1090, 1122, 1140, 1155, 1165, 1210, 1213, 1215, 1253, 1281, 1303, 1309, 1327, 1334, 1344, 1359, 1379, 1381, 1386, 1393, 1395, 1405, 1408, 1413, 1424, 1482, 1487, 1492, 1495, 1498, 1502, 1504, 1506, 1514, 1518, 1523, 1698, 2998, 3023, 3029, 3030, 3036, 3039, 3041, 3051, 3052, 3065, 3076, 3086, 3097, 3099, 3107, 3107, 3109, 3124, 3128, 3225, 3693, 3862
Zero-point energy: 207.3 kcal/mol
Entropy at 298.15 K (vibrations below 60 cm^-1 counted as 60): 523.0 J/(mol K)
Rotational constants (GHz): 0.667, 0.534, 0.418

37
CC(C)[C@]1(N(O)/C=N\O)CCC[C@H](C)C1 C11H22N2O2
C 1.3903 -2.4166 -0.6374
C 1.6228 -1.2380 0.3030
C 1.6819 -1.7488 1.7419
C 0.6026 -0.0849 0.1034
N 0.4775 0.2628 -1.3253
O 1.7741 0.5260 -1.8486
C -0.3460 -0.4290 -2.1798
N -0.5230 -0.2379 -3.4381
O 0.2720 0.8425 -3.9149
C 1.0973 1.1891 0.8075
C 0.1176 2.3479 0.6691
C -1.2605 1.9701 1.1982
C -1.8036 0.7133 0.5240
C -3.1396 0.2992 1.1229
C -0.7863 -0.4199 0.6604
H 2.1302 -3.1921 -0.4389
H 0.4063 -2.8647 -0.4847
H 1.4856 -2.1293 -1.6824
H 2.5983 -0.8125 0.0585
H 1.8116 -0.9501 2.4699
H 2.5253 -2.4304 1.8494
H 0.7806 -2.3047 2.0027
H 1.5836 1.0226 -2.6575
H -1.0053 -1.1714 -1.7575
H 0.0510 0.8580 -4.8472
H 2.0726 1.4593 0.4048
H 1.2316 0.9602 1.8663
H 0.0403 2.6313 -0.3821
H 0.5023 3.2149 1.2086
H -1.9634 2.7945 1.0611
H -1.1974 1.7837 2.2770
H -1.9523 0.9368 -0.5363
H -3.8732 1.1002 1.0321
H -3.0275 0.0664 2.1838
H -3.5418 -0.5848 0.6264
H -1.1807 -1.3444 0.2329
H -0.6550 -0.6193 1.7267